# Conformers of CC(=O)O/C=C\C=C/c1ccccc1 (computed, gas phase, atoms numbered as in the SMILES, hydrogens last, machine-learned potential, ±0.1 kcal/mol)

conformer: shape, relative energy (kcal/mol)
1: C1-C2-O4-C5 -179°; C2-O4-C5-C6 -178°; C5-C6-C7-C8 -174°; C7-C8-C9-C10 -142°, 0.00
2: C1-C2-O4-C5 178°; C2-O4-C5-C6 178°; C5-C6-C7-C8 -175°; C7-C8-C9-C10 -142°, 0.03
3: C1-C2-O4-C5 -178°; C2-O4-C5-C6 155°; C5-C6-C7-C8 -41°; C7-C8-C9-C10 151°, 1.74